## Reaction enthalpies from bond strengths (computed, isolated molecules, 298.15 K, bond dissociation enthalpies in kJ/mol, ±2 kJ/mol)

CC(=O)N=CS(C)=O + chlorine, ClCl → hydrogen chloride, Cl + CC(=O)N=CS(=O)CCl: ΔH -102.6 kJ/mol
  broken: H-C in CC(=O)N=CS(C)=O 424.0, Cl-Cl in chlorine, ClCl 242.0
  formed: H-Cl in hydrogen chloride, Cl 431.1, C-Cl in CC(=O)N=CS(=O)CCl 337.5

NCC(=O)CN + hydrogen fluoride, F → NF + CC(=O)CN: ΔH 211.0 kJ/mol
  broken: N-C in NCC(=O)CN 336.1, F-H in hydrogen fluoride, F 570.3
  formed: N-F in NF 291.8, C-H in CC(=O)CN 403.6